**Computed enthalpies of homolysis (gas phase, 298.15 K, ±2 kJ/mol)**

CC(=O)c1c[nH]c(CN)n1:

{"bond": "C-C", "radicals_formed": "[CH3] + NCc1nc([C]=O)c[nH]1", "enthalpy_of_homolysis_kj_per_mol": 365.5}
{"bond": "C-C", "radicals_formed": "C[C]=O + NCc1n[c]c[nH]1", "enthalpy_of_homolysis_kj_per_mol": 442.8}
{"bond": "C-C", "radicals_formed": "CC(=O)c1c[nH][c]n1 + [CH2]N", "enthalpy_of_homolysis_kj_per_mol": 435.9}
{"bond": "C-N", "radicals_formed": "[CH2]c1nc(C(C)=O)c[nH]1 + [NH2]", "enthalpy_of_homolysis_kj_per_mol": 316.9}
{"bond": "C-H", "radicals_formed": "[CH2]C(=O)c1c[nH]c(CN)n1 + [H]", "enthalpy_of_homolysis_kj_per_mol": 400.8}
{"bond": "C-H", "radicals_formed": "CC(=O)c1[c][nH]c(CN)n1 + [H]", "enthalpy_of_homolysis_kj_per_mol": 508.0}
{"bond": "N-H", "radicals_formed": "CC(=O)C1=C[N]C(CN)=N1 + [H]", "enthalpy_of_homolysis_kj_per_mol": 406.6}
{"bond": "C-H", "radicals_formed": "CC(=O)c1c[nH]c([CH]N)n1 + [H]", "enthalpy_of_homolysis_kj_per_mol": 342.7}
{"bond": "N-H", "radicals_formed": "CC(=O)c1c[nH]c(C[NH])n1 + [H]", "enthalpy_of_homolysis_kj_per_mol": 418.4}

CC(O)C(O)CN:

{"bond": "C-C", "radicals_formed": "[CH3] + NCC(O)[CH]O", "enthalpy_of_homolysis_kj_per_mol": 366.5}
{"bond": "C-O", "radicals_formed": "C[CH]C(O)CN + [OH]", "enthalpy_of_homolysis_kj_per_mol": 412.7}
{"bond": "C-C", "radicals_formed": "C[CH]O + NC[CH]O", "enthalpy_of_homolysis_kj_per_mol": 354.2}
{"bond": "C-O", "radicals_formed": "CC(O)[CH]CN + [OH]", "enthalpy_of_homolysis_kj_per_mol": 414.6}
{"bond": "C-C", "radicals_formed": "CC(O)[CH]O + [CH2]N", "enthalpy_of_homolysis_kj_per_mol": 350.5}
{"bond": "C-N", "radicals_formed": "[CH2]C(O)C(C)O + [NH2]", "enthalpy_of_homolysis_kj_per_mol": 374.5}
{"bond": "C-H", "radicals_formed": "[CH2]C(O)C(O)CN + [H]", "enthalpy_of_homolysis_kj_per_mol": 430.0}
{"bond": "C-H", "radicals_formed": "C[C](O)C(O)CN + [H]", "enthalpy_of_homolysis_kj_per_mol": 389.8}
{"bond": "O-H", "radicals_formed": "CC([O])C(O)CN + [H]", "enthalpy_of_homolysis_kj_per_mol": 451.3}
{"bond": "C-H", "radicals_formed": "CC(O)[C](O)CN + [H]", "enthalpy_of_homolysis_kj_per_mol": 397.1}
{"bond": "O-H", "radicals_formed": "CC(O)C([O])CN + [H]", "enthalpy_of_homolysis_kj_per_mol": 452.1}
{"bond": "C-H", "radicals_formed": "CC(O)C(O)[CH]N + [H]", "enthalpy_of_homolysis_kj_per_mol": 388.3}
{"bond": "N-H", "radicals_formed": "CC(O)C(O)C[NH] + [H]", "enthalpy_of_homolysis_kj_per_mol": 421.6}

O=C(CBr)Cc1ccccc1:

{"bond": "C-C", "radicals_formed": "O=[C]Cc1ccccc1 + [CH2]Br", "enthalpy_of_homolysis_kj_per_mol": 344.6}
{"bond": "C-Br", "radicals_formed": "[CH2]C(=O)Cc1ccccc1 + [Br]", "enthalpy_of_homolysis_kj_per_mol": 264.9}
{"bond": "C-C", "radicals_formed": "O=[C]CBr + [CH2]c1ccccc1", "enthalpy_of_homolysis_kj_per_mol": 300.1}
{"bond": "C-C", "radicals_formed": "[CH2]C(=O)CBr + [c]1ccccc1", "enthalpy_of_homolysis_kj_per_mol": 406.9}
{"bond": "C-H", "radicals_formed": "O=C([CH]Br)Cc1ccccc1 + [H]", "enthalpy_of_homolysis_kj_per_mol": 383.7}
{"bond": "C-H", "radicals_formed": "O=C([CH]c1ccccc1)CBr + [H]", "enthalpy_of_homolysis_kj_per_mol": 350.8}
{"bond": "C-H", "radicals_formed": "O=C(CBr)Cc1[c]cccc1 + [H]", "enthalpy_of_homolysis_kj_per_mol": 473.1}
{"bond": "C-H", "radicals_formed": "O=C(CBr)Cc1c[c]ccc1 + [H]", "enthalpy_of_homolysis_kj_per_mol": 471.9}
{"bond": "C-H", "radicals_formed": "O=C(CBr)Cc1cc[c]cc1 + [H]", "enthalpy_of_homolysis_kj_per_mol": 472.9}

CC(C)c1cccc2ccc(S(C)(=O)=O)cc12:

{"bond": "C-C", "radicals_formed": "[CH3] + C[CH]c1cccc2ccc(S(C)(=O)=O)cc12", "enthalpy_of_homolysis_kj_per_mol": 314.1}
{"bond": "C-C", "radicals_formed": "C[CH]C + CS(=O)(=O)c1ccc2ccc[c]c2c1", "enthalpy_of_homolysis_kj_per_mol": 422.1}
{"bond": "C-S", "radicals_formed": "CC(C)c1cccc2cc[c]cc12 + C[S](=O)=O", "enthalpy_of_homolysis_kj_per_mol": 351.0}
{"bond": "C-S", "radicals_formed": "CC(C)c1cccc2ccc([S](=O)=O)cc12 + [CH3]", "enthalpy_of_homolysis_kj_per_mol": 299.9}
{"bond": "C-H", "radicals_formed": "[CH2]C(C)c1cccc2ccc(S(C)(=O)=O)cc12 + [H]", "enthalpy_of_homolysis_kj_per_mol": 424.9}
{"bond": "C-H", "radicals_formed": "C[C](C)c1cccc2ccc(S(C)(=O)=O)cc12 + [H]", "enthalpy_of_homolysis_kj_per_mol": 370.2}
{"bond": "C-H", "radicals_formed": "CC(C)c1[c]ccc2ccc(S(C)(=O)=O)cc12 + [H]", "enthalpy_of_homolysis_kj_per_mol": 467.7}
{"bond": "C-H", "radicals_formed": "CC(C)c1c[c]cc2ccc(S(C)(=O)=O)cc12 + [H]", "enthalpy_of_homolysis_kj_per_mol": 471.1}
{"bond": "C-H", "radicals_formed": "CC(C)c1cc[c]c2ccc(S(C)(=O)=O)cc12 + [H]", "enthalpy_of_homolysis_kj_per_mol": 475.2}
{"bond": "C-H", "radicals_formed": "CC(C)c1cccc2[c]cc(S(C)(=O)=O)cc12 + [H]", "enthalpy_of_homolysis_kj_per_mol": 473.9}
{"bond": "C-H", "radicals_formed": "CC(C)c1cccc2c[c]c(S(C)(=O)=O)cc12 + [H]", "enthalpy_of_homolysis_kj_per_mol": 478.8}
{"bond": "C-H", "radicals_formed": "[CH2]S(=O)(=O)c1ccc2cccc(C(C)C)c2c1 + [H]", "enthalpy_of_homolysis_kj_per_mol": 435.8}
{"bond": "C-H", "radicals_formed": "CC(C)c1cccc2ccc(S(C)(=O)=O)[c]c12 + [H]", "enthalpy_of_homolysis_kj_per_mol": 473.1}